## Computed conformers (isolated molecules, atoms numbered as in the SMILES, hydrogens last, machine-learned potential, ±0.004 eV)

### C=C[C@H](S/C=C/SC)c1ccc(OC)cc1

{"conformer": "1", "shape": "C1-C2-C3-S4 -3°; C2-C3-S4-C5 -76°; C3-S4-C5-C6 -98°; C5-C6-S7-C8 -156°; C2-C3-C9-C10 -153°", "energy_above_the_lowest_ev": 0.000}
{"conformer": "2", "shape": "C1-C2-C3-S4 -114°; C2-C3-S4-C5 60°; C3-S4-C5-C6 -145°; C5-C6-S7-C8 -143°; C2-C3-C9-C10 59°", "energy_above_the_lowest_ev": 0.007}
{"conformer": "3", "shape": "C1-C2-C3-S4 -5°; C2-C3-S4-C5 -74°; C3-S4-C5-C6 -129°; C5-C6-S7-C8 -144°; C2-C3-C9-C10 -151°", "energy_above_the_lowest_ev": 0.011}
{"conformer": "4", "shape": "C1-C2-C3-S4 -119°; C2-C3-S4-C5 -71°; C3-S4-C5-C6 -84°; C5-C6-S7-C8 -177°; C2-C3-C9-C10 -163°", "energy_above_the_lowest_ev": 0.024}
{"conformer": "5", "shape": "C1-C2-C3-S4 -120°; C2-C3-S4-C5 -74°; C3-S4-C5-C6 137°; C5-C6-S7-C8 146°; C2-C3-C9-C10 4°", "energy_above_the_lowest_ev": 0.028}

### C=C[C@H](S/C=C\SC)c1ccc(OC)cc1

{"conformer": "1", "shape": "C1-C2-C3-S4 -116°; C2-C3-S4-C5 59°; C3-S4-C5-C6 -161°; C5-C6-S7-C8 152°; C2-C3-C9-C10 -118°", "energy_above_the_lowest_ev": 0.000}
{"conformer": "2", "shape": "C1-C2-C3-S4 -117°; C2-C3-S4-C5 60°; C3-S4-C5-C6 -176°; C5-C6-S7-C8 -177°; C2-C3-C9-C10 -116°", "energy_above_the_lowest_ev": 0.006}
{"conformer": "3", "shape": "C1-C2-C3-S4 -109°; C2-C3-S4-C5 63°; C3-S4-C5-C6 73°; C5-C6-S7-C8 -179°; C2-C3-C9-C10 -128°", "energy_above_the_lowest_ev": 0.006}
{"conformer": "4", "shape": "C1-C2-C3-S4 -107°; C2-C3-S4-C5 -166°; C3-S4-C5-C6 -64°; C5-C6-S7-C8 -178°; C2-C3-C9-C10 -121°", "energy_above_the_lowest_ev": 0.013}
{"conformer": "5", "shape": "C1-C2-C3-S4 5°; C2-C3-S4-C5 73°; C3-S4-C5-C6 80°; C5-C6-S7-C8 -177°; C2-C3-C9-C10 40°", "energy_above_the_lowest_ev": 0.033}

### O=C(N[C@H]1CSCc2[nH]cnc21)N[C@H]1CCC[C@H]1C(F)(F)F

{"conformer": "1", "shape": "O1-C2-N3-C4 -12°; C2-N3-C4-C5 76°; O1-C2-N13-C14 -10°; C2-N13-C14-C15 160°; C17-C18-C19-F20 67°; hydrogen bond N3-H···N11 2.29 Å", "energy_above_the_lowest_ev": 0.000}
{"conformer": "2", "shape": "O1-C2-N3-C4 -11°; C2-N3-C4-C5 78°; O1-C2-N13-C14 -9°; C2-N13-C14-C15 170°; C17-C18-C19-F20 -56°", "energy_above_the_lowest_ev": 0.029}
{"conformer": "3", "shape": "O1-C2-N3-C4 -6°; C2-N3-C4-C5 76°; O1-C2-N13-C14 -11°; C2-N13-C14-C15 171°; C17-C18-C19-F20 -54°", "energy_above_the_lowest_ev": 0.091}
{"conformer": "4", "shape": "O1-C2-N3-C4 -14°; C2-N3-C4-C5 77°; O1-C2-N13-C14 -13°; C2-N13-C14-C15 125°; C17-C18-C19-F20 52°; hydrogen bond N3-H···N11 2.28 Å", "energy_above_the_lowest_ev": 0.093}
{"conformer": "5", "shape": "O1-C2-N3-C4 -173°; C2-N3-C4-C5 158°; O1-C2-N13-C14 3°; C2-N13-C14-C15 -43°; C17-C18-C19-F20 -68°; hydrogen bond N13-H···N11 2.09 Å", "energy_above_the_lowest_ev": 0.155}

### O=C(N[C@H]1CSCc2[nH]cnc21)N[C@H]1CCC[C@@H]1C(F)(F)F

{"conformer": "1", "shape": "O1-C2-N3-C4 -16°; C2-N3-C4-C5 78°; O1-C2-N13-C14 8°; C2-N13-C14-C15 -61°; C17-C18-C19-F20 -177°; hydrogen bond N3-H···N11 2.27 Å", "energy_above_the_lowest_ev": 0.000}
{"conformer": "2", "shape": "O1-C2-N3-C4 171°; C2-N3-C4-C5 174°; O1-C2-N13-C14 -12°; C2-N13-C14-C15 119°; C17-C18-C19-F20 -53°; hydrogen bond N13-H···N11 2.09 Å", "energy_above_the_lowest_ev": 0.033}
{"conformer": "3", "shape": "O1-C2-N3-C4 -146°; C2-N3-C4-C5 147°; O1-C2-N13-C14 -5°; C2-N13-C14-C15 -62°; C17-C18-C19-F20 64°; hydrogen bond N13-H···N11 1.97 Å", "energy_above_the_lowest_ev": 0.041}
{"conformer": "4", "shape": "O1-C2-N3-C4 -13°; C2-N3-C4-C5 76°; O1-C2-N13-C14 -14°; C2-N13-C14-C15 132°; C17-C18-C19-F20 -59°; hydrogen bond N3-H···N11 2.28 Å", "energy_above_the_lowest_ev": 0.060}

### O=C(N[C@@H]1CCC[C@H]1C(F)(F)F)N[C@H]1CSCc2[nH]cnc21

{"conformer": "1", "shape": "O1-C2-N3-C4 -166°; C2-N3-C4-C5 179°; C7-C8-C9-F10 -59°; O1-C2-N13-C14 -14°; C2-N13-C14-C15 78°; hydrogen bond N13-H···N21 2.29 Å", "energy_above_the_lowest_ev": 0.000}
{"conformer": "2", "shape": "O1-C2-N3-C4 -12°; C2-N3-C4-C5 -75°; C7-C8-C9-F10 -57°; O1-C2-N13-C14 -14°; C2-N13-C14-C15 78°; hydrogen bond N13-H···N21 2.28 Å", "energy_above_the_lowest_ev": 0.001}
{"conformer": "3", "shape": "O1-C2-N3-C4 -9°; C2-N3-C4-C5 -75°; C7-C8-C9-F10 63°; O1-C2-N13-C14 -150°; C2-N13-C14-C15 148°; hydrogen bond N3-H···N21 1.97 Å", "energy_above_the_lowest_ev": 0.010}
{"conformer": "4", "shape": "O1-C2-N3-C4 178°; C2-N3-C4-C5 -78°; C7-C8-C9-F10 -177°; O1-C2-N13-C14 -13°; C2-N13-C14-C15 79°; hydrogen bond N13-H···N21 2.28 Å", "energy_above_the_lowest_ev": 0.037}
{"conformer": "5", "shape": "O1-C2-N3-C4 -8°; C2-N3-C4-C5 -173°; C7-C8-C9-F10 -179°; O1-C2-N13-C14 -149°; C2-N13-C14-C15 147°; hydrogen bond N3-H···N21 1.98 Å", "energy_above_the_lowest_ev": 0.038}

### C(=C/[C@H]1CC[C@H]2CCC[C@H]21)/Oc1conn1

{"conformer": "1", "shape": "C1-C2-C3-C4 127°; C2-C1-O11-C12 -171°; C1-O11-C12-C13 -158°", "energy_above_the_lowest_ev": 0.000}
{"conformer": "2", "shape": "C1-C2-C3-C4 130°; C2-C1-O11-C12 176°; C1-O11-C12-C13 164°", "energy_above_the_lowest_ev": 0.001}
{"conformer": "3", "shape": "C1-C2-C3-C4 131°; C2-C1-O11-C12 -180°; C1-O11-C12-C13 -177°", "energy_above_the_lowest_ev": 0.003}